**Calculated conformers (isolated molecules, atoms numbered as in the SMILES, hydrogens last, ±0.004 eV)**

O=C(O)COCCO

conformer: shape, relative energy (eV)
1: O1-C2-O3-H9 0°; O1-C2-C4-O5 -2°; C2-C4-O5-C6 75°; C4-O5-C6-C7 176°; O5-C6-C7-O8 -61°, 0.000
2: O1-C2-O3-H9 179°; O1-C2-C4-O5 -171°; C2-C4-O5-C6 81°; C4-O5-C6-C7 -149°; O5-C6-C7-O8 63°; hydrogen bond O3-H···O5 2.09 Å; hydrogen bond O3-H···O8 2.07 Å, 0.034
3: O1-C2-O3-H9 1°; O1-C2-C4-O5 -165°; C2-C4-O5-C6 77°; C4-O5-C6-C7 -163°; O5-C6-C7-O8 66°, 0.038
4: O1-C2-O3-H9 0°; O1-C2-C4-O5 169°; C2-C4-O5-C6 -75°; C4-O5-C6-C7 -174°; O5-C6-C7-O8 62°, 0.047
5: O1-C2-O3-H9 -180°; O1-C2-C4-O5 173°; C2-C4-O5-C6 173°; C4-O5-C6-C7 172°; O5-C6-C7-O8 -65°; hydrogen bond O3-H···O5 1.94 Å, 0.054

O=C(O)COCCl

1: O1-C2-O3-H8 0°; O1-C2-C4-O5 -8°; C2-C4-O5-C6 74°; C4-O5-C6-Cl7 70°, 0.000
2: O1-C2-O3-H8 1°; O1-C2-C4-O5 -171°; C2-C4-O5-C6 -81°; C4-O5-C6-Cl7 -71°, 0.065
3: O1-C2-O3-H8 -179°; O1-C2-C4-O5 171°; C2-C4-O5-C6 173°; C4-O5-C6-Cl7 -72°; hydrogen bond O3-H···O5 1.96 Å, 0.084
4: O1-C2-O3-H8 0°; O1-C2-C4-O5 -1°; C2-C4-O5-C6 172°; C4-O5-C6-Cl7 69°, 0.087
5: O1-C2-O3-H8 0°; O1-C2-C4-O5 -177°; C2-C4-O5-C6 175°; C4-O5-C6-Cl7 70°, 0.107

O=C(O)COCF

1: O1-C2-O3-H8 0°; O1-C2-C4-O5 6°; C2-C4-O5-C6 -76°; C4-O5-C6-F7 -71°, 0.000
2: O1-C2-O3-H8 1°; O1-C2-C4-O5 -177°; C2-C4-O5-C6 -81°; C4-O5-C6-F7 -71°, 0.059
3: O1-C2-O3-H8 179°; O1-C2-C4-O5 179°; C2-C4-O5-C6 -177°; C4-O5-C6-F7 -69°; hydrogen bond O3-H···O5 1.95 Å, 0.068
4: O1-C2-O3-H8 1°; O1-C2-C4-O5 6°; C2-C4-O5-C6 -169°; C4-O5-C6-F7 -67°, 0.079
5: O1-C2-O3-H8 178°; O1-C2-C4-O5 -177°; C2-C4-O5-C6 101°; C4-O5-C6-F7 -72°; hydrogen bond O3-H···O5 2.06 Å, 0.083

O=C(O)COCc1ccc(C(F)(F)F)cc1

1: O1-C2-O3-H17 0°; O1-C2-C4-O5 6°; C2-C4-O5-C6 -75°; C4-O5-C6-C7 -67°; O5-C6-C7-C8 -48°, 0.000
2: O1-C2-O3-H17 1°; O1-C2-C4-O5 -1°; C2-C4-O5-C6 77°; C4-O5-C6-C7 -161°; O5-C6-C7-C8 -118°, 0.009
3: O1-C2-O3-H17 0°; O1-C2-C4-O5 2°; C2-C4-O5-C6 -74°; C4-O5-C6-C7 -177°; O5-C6-C7-C8 -124°, 0.031
4: O1-C2-O3-H17 -180°; O1-C2-C4-O5 -178°; C2-C4-O5-C6 -175°; C4-O5-C6-C7 -67°; O5-C6-C7-C8 -49°; hydrogen bond O3-H···O5 1.92 Å, 0.036
5: O1-C2-O3-H17 -180°; O1-C2-C4-O5 177°; C2-C4-O5-C6 175°; C4-O5-C6-C7 67°; O5-C6-C7-C8 46°; hydrogen bond O3-H···O5 1.92 Å, 0.036